Calculated isomers of C14H29N3O3 (isolated molecules, 298.15 K, machine-learned potential, ±0.013 eV)

isomer: ΔH relative to the lowest isomer listed (eV)
CN(N)[C@@H]1[C@@H](C(=O)O)[C@H](CN)CC[C@H]1C(C)(C)CCO: 0.000
CN(N)[C@@H]1[C@@H](C(=O)O)[C@H](CN)CC[C@@H]1C(C)(C)CCO: 0.241
CN(N)[C@@H]1[C@@H](C(=O)O)[C@@H](CN)CC[C@@H]1C(C)(C)CCO: 0.322